## Electron affinities of radicals (calculated, isolated molecules, 298.15 K, ±0.02 eV)

radical	anion	electron affinity (eV)
[CH2]C(=O)C=C=CN(C)C	[CH2-]C(=O)C=C=CN(C)C	1.883
[CH2]C(=O)C=C=CC#CC	[CH2-]C(=O)C=C=CC#CC	2.026
[CH2]C(=O)NC=C=CCO	[CH2-]C(=O)NC=C=CCO	2.028
C=CC=C=CCC[O]	C=CC=C=CCC[O-]	2.170
[CH2]C(=O)NC=C=CC=O	[CH2-]C(=O)NC=C=CC=O	2.302
[CH2]C(=O)OC=C=CCl	[CH2-]C(=O)OC=C=CCl	2.499
CC(=O)NC=C=CC[O]	CC(=O)NC=C=CC[O-]	2.556
CC(=O)[N]C=C=CCO	CC(=O)[N-]C=C=CCO	2.686
CC(=O)[N]C=C=CC=O	CC(=O)[N-]C=C=CC=O	3.076
CC#CC=C=CB([O])O	CC#CC=C=CB([O-])O	3.304